# Calculated bonds broken and formed (isolated molecules, 298.15 K, bond dissociation enthalpies in kcal/mol, machine-learned potential, ±0.5 kcal/mol)

NC1CCSCC1 + hydrogen chloride, Cl -> ClC1CCSCC1 + ammonia, N
Broken: C-N in NC1CCSCC1 86.6, Cl-H in hydrogen chloride, Cl 103.0
Formed: C-Cl in ClC1CCSCC1 85.7, N-H in ammonia, N 107.2
ΔH = 189.6 - 192.9 = -3.3 kcal/mol